## Calculated bond lengths and angles (gas phase, atoms numbered as in the SMILES, hydrogens last)

### CN(C)c1cnc(SC[C@@]2(Sc3ccccc3)CCNO2)nn1

bond: length (Å)
C1-N2: 1.450
N2-C3: 1.454
N2-C4: 1.372
C4:C5: 1.418
C5:N6: 1.310
N6:C7: 1.348
C7-S8: 1.761
S8-C9: 1.805
C9-C10: 1.523
C10-S11: 1.839
S11-C12: 1.773
C12:C13: 1.396
C13:C14: 1.390
C14:C15: 1.391
C15:C16: 1.391
C16:C17: 1.390
C10-C18: 1.540
C18-C19: 1.534
C19-N20: 1.464
N20-O21: 1.429
C7:N22: 1.319
N22:N23: 1.335
N23:C4: 1.332
O21-C10: 1.424
C17:C12: 1.396

angle: value (degrees)
C1-N2-C3: 116.1
C1-N2-C4: 118.1
C3-N2-C4: 116.8
N2-C4-C5: 122.6
N2-C4-N23: 117.7
C5-C4-N23: 119.7
C4-C5-N6: 121.1
C5-N6-C7: 115.3
N6-C7-S8: 114.6
N6-C7-N22: 125.9
S8-C7-N22: 119.5
C7-S8-C9: 100.4
S8-C9-C10: 112.9
C9-C10-S11: 110.4

### CN(C)c1cnc2c(P(C)C)cc3sc(N)cc3c2n1

bond: length (Å)
C1-N2: 1.451
N2-C3: 1.450
N2-C4: 1.371
C4:C5: 1.434
C5:N6: 1.305
N6:C7: 1.362
C7:C8: 1.431
C8-P9: 1.830
P9-C10: 1.838
P9-C11: 1.840
C8:C12: 1.377
C12:C13: 1.410
C13:S14: 1.735
S14:C15: 1.741
C15-N16: 1.393
C15:C17: 1.361
C17:C18: 1.429
C18:C19: 1.421
C19:N20: 1.356
N20:C4: 1.319
C19:C7: 1.412
C18:C13: 1.391

angle: value (degrees)
C1-N2-C3: 116.6
C1-N2-C4: 117.3
C3-N2-C4: 119.4
N2-C4-C5: 120.9
N2-C4-N20: 118.4
C5-C4-N20: 120.6
C4-C5-N6: 122.4
C5-N6-C7: 118.0
N6-C7-C8: 118.4
N6-C7-C19: 119.5
C8-C7-C19: 122.1
C7-C8-P9: 117.7
C7-C8-C12: 118.4
P9-C8-C12: 123.8